# Conformers (computed, isolated molecules, atoms numbered as in the SMILES, hydrogens last, machine-learned potential, ±0.1 kcal/mol)

## C=C(C)CSCc1ccncc1

conformer: shape | relative energy (kcal/mol)
1: C1-C2-C4-S5 -115°; C2-C4-S5-C6 66°; C4-S5-C6-C7 64°; S5-C6-C7-C8 -125° | 0.00
2: C1-C2-C4-S5 16°; C2-C4-S5-C6 65°; C4-S5-C6-C7 53°; S5-C6-C7-C8 -108° | 1.18
3: C1-C2-C4-S5 118°; C2-C4-S5-C6 -58°; C4-S5-C6-C7 87°; S5-C6-C7-C8 -133° | 1.57
4: C1-C2-C4-S5 111°; C2-C4-S5-C6 -65°; C4-S5-C6-C7 177°; S5-C6-C7-C8 -90° | 1.62
5: C1-C2-C4-S5 104°; C2-C4-S5-C6 163°; C4-S5-C6-C7 -62°; S5-C6-C7-C8 -62° | 2.23

## CC#CC/C(O)=C/C#N

1: C3-C4-C5-O6 -180°; C4-C5-O6-H15 180° | 0.00
2: C3-C4-C5-O6 66°; C4-C5-O6-H15 -179° | 1.88
3: C3-C4-C5-O6 -66°; C4-C5-O6-H15 179° | 1.88
4: C3-C4-C5-O6 37°; C4-C5-O6-H15 -17° | 3.19
5: C3-C4-C5-O6 180°; C4-C5-O6-H15 -1° | 4.72

## CCN(C)[C@](C[C@H](O)CC(O)O)(N(C)C)[C@@](C)(Cl)c1ncncn1

1: C1-C2-N3-C4 65°; C2-N3-C5-C6 70°; N3-C5-C6-C7 56°; C5-C6-C7-O8 -59°; C6-C7-O8-H36 40°; hydrogen bond O8-H···N3 1.86 Å; hydrogen bond O11-H···O8 2.30 Å | 0.00
2: C1-C2-N3-C4 54°; C2-N3-C5-C6 145°; N3-C5-C6-C7 -48°; C5-C6-C7-O8 -132°; C6-C7-O8-H36 -169°; hydrogen bond O8-H···O12 1.95 Å | 1.57
3: C1-C2-N3-C4 68°; C2-N3-C5-C6 -56°; N3-C5-C6-C7 -70°; C5-C6-C7-O8 -124°; C6-C7-O8-H36 -57°; hydrogen bond O8-H···O12 2.21 Å | 1.59
4: C1-C2-N3-C4 -172°; C2-N3-C5-C6 46°; N3-C5-C6-C7 179°; C5-C6-C7-O8 -102°; C6-C7-O8-H36 38°; hydrogen bond O8-H···N20 1.77 Å; hydrogen bond O12-H···O8 1.82 Å | 3.06
5: C1-C2-N3-C4 86°; C2-N3-C5-C6 70°; N3-C5-C6-C7 61°; C5-C6-C7-O8 -36°; C6-C7-O8-H36 1°; hydrogen bond O8-H···N3 1.78 Å; hydrogen bond O11-H···O8 2.21 Å | 4.21

## CCN(C)[C@](C[C@@H](O)CC(O)O)(N(C)C)[C@](C)(Cl)c1ncncn1

1: C1-C2-N3-C4 -82°; C2-N3-C5-C6 -28°; N3-C5-C6-C7 -156°; C5-C6-C7-O8 77°; C6-C7-O8-H36 -65°; hydrogen bond O8-H···N13 2.04 Å; hydrogen bond O11-H···O8 1.87 Å | 0.00
2: C1-C2-N3-C4 -66°; C2-N3-C5-C6 159°; N3-C5-C6-C7 177°; C5-C6-C7-O8 57°; C6-C7-O8-H36 -39°; hydrogen bond O8-H···N13 1.87 Å; hydrogen bond O11-H···O8 1.90 Å | 1.12
3: C1-C2-N3-C4 88°; C2-N3-C5-C6 64°; N3-C5-C6-C7 58°; C5-C6-C7-O8 82°; C6-C7-O8-H36 79°; hydrogen bond O8-H···O11 1.95 Å | 5.48

## CCN(C)[C@](C[C@@H](O)CC(O)O)(N(C)C)[C@@](C)(Cl)c1ncncn1

1: C1-C2-N3-C4 -41°; C2-N3-C5-C6 165°; N3-C5-C6-C7 -64°; C5-C6-C7-O8 53°; C6-C7-O8-H36 -33°; hydrogen bond O8-H···N3 1.99 Å; hydrogen bond O11-H···O8 1.96 Å | 0.00
2: C1-C2-N3-C4 -80°; C2-N3-C5-C6 79°; N3-C5-C6-C7 -67°; C5-C6-C7-O8 95°; C6-C7-O8-H36 170°; hydrogen bond O8-H···O11 1.95 Å | 0.11
3: C1-C2-N3-C4 67°; C2-N3-C5-C6 57°; N3-C5-C6-C7 38°; C5-C6-C7-O8 105°; C6-C7-O8-H36 -68°; hydrogen bond O8-H···N24 1.88 Å; hydrogen bond O12-H···O8 1.85 Å | 2.52
4: C1-C2-N3-C4 -79°; C2-N3-C5-C6 76°; N3-C5-C6-C7 -65°; C5-C6-C7-O8 93°; C6-C7-O8-H36 -162°; hydrogen bond O11-H···O8 1.90 Å | 3.12
5: C1-C2-N3-C4 -81°; C2-N3-C5-C6 78°; N3-C5-C6-C7 -64°; C5-C6-C7-O8 84°; C6-C7-O8-H36 -174° | 4.00

## N=C(Cc1ccc(N)cc1)c1ccco1

1: N1-C2-C3-C4 -108°; C2-C3-C4-C5 51°; C6-C7-N8-H21 27°; N1-C2-C11-C12 178° | 0.00
2: N1-C2-C3-C4 -107°; C2-C3-C4-C5 -126°; C6-C7-N8-H21 27°; N1-C2-C11-C12 179° | 0.05
3: N1-C2-C3-C4 0°; C2-C3-C4-C5 89°; C6-C7-N8-H21 -157°; N1-C2-C11-C12 -180° | 1.58